Bonds broken and formed, computed (gas phase, 298.15 K, bond dissociation enthalpies in kJ/mol, machine-learned potential, ±2 kJ/mol)

CC(=O)Oc1cccc(C(C)=O)c1 + Cl → CC(=O)OCl + CC(=O)c1ccccc1; broken O-C in CC(=O)Oc1cccc(C(C)=O)c1 418.2, Cl-H in Cl 431.1; formed O-Cl in CC(=O)OCl 196.7, C-H in CC(=O)c1ccccc1 471.6; ΔH 849.3 - 668.3 = 181.0 kJ/mol